**Conformers (calculated, isolated molecules, atoms numbered as in the SMILES, hydrogens last, ±0.4 kJ/mol)**

C=C[C@H](CN)O/C=C\CC

| conformer | shape | relative energy (kJ/mol) |
| --- | --- | --- |
| 1 | C1-C2-C3-C4 -117°; C2-C3-C4-N5 -179°; C3-C4-N5-H17 52°; C2-C3-O6-C7 -70°; C3-O6-C7-C8 167° | 0.0 |
| 2 | C1-C2-C3-C4 -118°; C2-C3-C4-N5 177°; C3-C4-N5-H17 62°; C2-C3-O6-C7 -73°; C3-O6-C7-C8 168° | 0.0 |
| 3 | C1-C2-C3-C4 -117°; C2-C3-C4-N5 -179°; C3-C4-N5-H17 53°; C2-C3-O6-C7 -72°; C3-O6-C7-C8 167° | 0.1 |
| 4 | C1-C2-C3-C4 -119°; C2-C3-C4-N5 -60°; C3-C4-N5-H17 178°; C2-C3-O6-C7 -67°; C3-O6-C7-C8 -173° | 2.7 |
| 5 | C1-C2-C3-C4 -110°; C2-C3-C4-N5 66°; C3-C4-N5-H17 -55°; C2-C3-O6-C7 -69°; C3-O6-C7-C8 -175° | 3.5 |

C=C[C@H](CN)O/C=C\CN

| conformer | shape | relative energy (kJ/mol) |
| --- | --- | --- |
| 1 | C1-C2-C3-C4 112°; C2-C3-C4-N5 176°; C3-C4-N5-H17 -63°; C2-C3-O6-C7 -78°; C3-O6-C7-C8 -178° | 0.0 |
| 2 | C1-C2-C3-C4 -118°; C2-C3-C4-N5 -179°; C3-C4-N5-H17 -64°; C2-C3-O6-C7 -72°; C3-O6-C7-C8 163° | 0.1 |
| 3 | C1-C2-C3-C4 112°; C2-C3-C4-N5 176°; C3-C4-N5-H17 53°; C2-C3-O6-C7 -76°; C3-O6-C7-C8 165° | 1.9 |
| 4 | C1-C2-C3-C4 -123°; C2-C3-C4-N5 -60°; C3-C4-N5-H17 -65°; C2-C3-O6-C7 -68°; C3-O6-C7-C8 161° | 2.6 |
| 5 | C1-C2-C3-C4 -111°; C2-C3-C4-N5 66°; C3-C4-N5-H17 175°; C2-C3-O6-C7 -68°; C3-O6-C7-C8 171° | 3.1 |

C=C[C@H](CN)O/C=C\O

| conformer | shape | relative energy (kJ/mol) |
| --- | --- | --- |
| 1 | C1-C2-C3-C4 -118°; C2-C3-C4-N5 174°; C3-C4-N5-H16 154°; C2-C3-O6-C7 -100°; C3-O6-C7-C8 -89°; hydrogen bond O9-H···N5 1.92 Å | 0.0 |
| 2 | C1-C2-C3-C4 -119°; C2-C3-C4-N5 177°; C3-C4-N5-H16 62°; C2-C3-O6-C7 -72°; C3-O6-C7-C8 144° | 6.1 |
| 3 | C1-C2-C3-C4 111°; C2-C3-C4-N5 175°; C3-C4-N5-H16 -64°; C2-C3-O6-C7 -77°; C3-O6-C7-C8 -171° | 7.4 |
| 4 | C1-C2-C3-C4 -110°; C2-C3-C4-N5 65°; C3-C4-N5-H16 -67°; C2-C3-O6-C7 -68°; C3-O6-C7-C8 -166° | 9.0 |

C=C[C@H](CN)O/C=C/OC(F)(F)F

| conformer | shape | relative energy (kJ/mol) |
| --- | --- | --- |
| 1 | C1-C2-C3-C4 -107°; C2-C3-C4-N5 177°; C3-C4-N5-H20 65°; C2-C3-O6-C7 -75°; C3-O6-C7-C8 0° | 0.0 |
| 2 | C1-C2-C3-C4 -101°; C2-C3-C4-N5 66°; C3-C4-N5-H20 173°; C2-C3-O6-C7 -72°; C3-O6-C7-C8 -1° | 1.7 |
| 3 | C1-C2-C3-C4 -118°; C2-C3-C4-N5 180°; C3-C4-N5-H20 -64°; C2-C3-O6-C7 -70°; C3-O6-C7-C8 177° | 3.8 |
| 4 | C1-C2-C3-C4 117°; C2-C3-C4-N5 65°; C3-C4-N5-H20 80°; C2-C3-O6-C7 -80°; C3-O6-C7-C8 6° | 6.9 |
| 5 | C1-C2-C3-C4 -114°; C2-C3-C4-N5 65°; C3-C4-N5-H20 -55°; C2-C3-O6-C7 -67°; C3-O6-C7-C8 168° | 7.0 |

C=C[C@H](CN)O/C=C\OC(F)(F)F

| conformer | shape | relative energy (kJ/mol) |
| --- | --- | --- |
| 1 | C1-C2-C3-C4 -119°; C2-C3-C4-N5 177°; C3-C4-N5-H20 64°; C2-C3-O6-C7 -70°; C3-O6-C7-C8 -170° | 0.0 |
| 2 | C1-C2-C3-C4 -112°; C2-C3-C4-N5 -179°; C3-C4-N5-H20 -63°; C2-C3-O6-C7 -67°; C3-O6-C7-C8 -21° | 3.3 |
| 3 | C1-C2-C3-C4 -113°; C2-C3-C4-N5 -60°; C3-C4-N5-H20 -53°; C2-C3-O6-C7 -65°; C3-O6-C7-C8 176° | 3.6 |
| 4 | C1-C2-C3-C4 -116°; C2-C3-C4-N5 -61°; C3-C4-N5-H20 -53°; C2-C3-O6-C7 -65°; C3-O6-C7-C8 -173° | 3.9 |
| 5 | C1-C2-C3-C4 -111°; C2-C3-C4-N5 178°; C3-C4-N5-H20 -178°; C2-C3-O6-C7 -70°; C3-O6-C7-C8 -16° | 4.3 |

C=C[C@H](CN)O/C=C/Oc1ccccc1

| conformer | shape | relative energy (kJ/mol) |
| --- | --- | --- |
| 1 | C1-C2-C3-C4 -107°; C2-C3-C4-N5 180°; C3-C4-N5-H22 -64°; C2-C3-O6-C7 -72°; C3-O6-C7-C8 -4° | 0.0 |
| 2 | C1-C2-C3-C4 -115°; C2-C3-C4-N5 -62°; C3-C4-N5-H22 -53°; C2-C3-O6-C7 -66°; C3-O6-C7-C8 -153° | 7.6 |
| 3 | C1-C2-C3-C4 -113°; C2-C3-C4-N5 66°; C3-C4-N5-H22 175°; C2-C3-O6-C7 -68°; C3-O6-C7-C8 -150° | 8.4 |
| 4 | C1-C2-C3-C4 -101°; C2-C3-C4-N5 73°; C3-C4-N5-H22 80°; C2-C3-O6-C7 -70°; C3-O6-C7-C8 -5° | 9.3 |